Reaction enthalpies from bond strengths (calculated, isolated molecules, 298.15 K, bond dissociation enthalpies in kJ/mol, ±1.8 kJ/mol)

O=CCOC[SiH3] + S (hydrogen sulfide) → [SiH3]CS + O=CCO; broken C-O in O=CCOC[SiH3] 330.1, S-H in S (hydrogen sulfide) 380.5; formed C-S in [SiH3]CS 301.3, O-H in O=CCO 454.2; ΔH 710.6 - 755.5 = -44.9 kJ/mol